Calculated geometry and vibrations (isolated molecules, Å, at the energy minimum)

CC(=O)[C@H]1[C@H]2[C@H](c3ccc([N+](=O)[O-])cc3)[C@@H]12, C12H11NO3:

27
C12H11NO3
C 0.8771 -0.4313 4.7078
C 0.8042 -1.0475 3.3349
O 1.7381 -1.6382 2.8393
C -0.4995 -0.8438 2.6091
C -0.6132 0.2336 1.5662
C 0.3324 -0.3149 0.5397
C 0.1212 0.0781 -0.8781
C 1.2264 0.2074 -1.7196
C 1.0739 0.5652 -3.0519
C -0.2055 0.7917 -3.5316
N -0.3809 1.1657 -4.9391
O -1.5218 1.3459 -5.3397
O 0.6238 1.2740 -5.6265
C -1.3273 0.6739 -2.7253
C -1.1548 0.3161 -1.3970
C -0.6929 -1.2051 1.1808
H 0.6880 0.6402 4.6397
H 1.8546 -0.6106 5.1432
H 0.1023 -0.8551 5.3475
H -1.3746 -0.9299 3.2459
H -1.3456 1.0156 1.4694
H 1.3702 -0.4622 0.8131
H 2.2164 0.0218 -1.3261
H 1.9193 0.6668 -3.7138
H -2.3049 0.8591 -3.1413
H -2.0236 0.2195 -0.7604
H -1.5032 -1.7359 0.7137

Frequencies (harmonic, cm-1): 34, 43, 54, 65, 73, 116, 150, 162, 225, 247, 299, 350, 368, 403, 420, 477, 516, 530, 597, 623, 634, 656, 703, 718, 757, 789, 802, 852, 866, 881, 883, 900, 922, 973, 988, 998, 1001, 1034, 1048, 1079, 1094, 1124, 1132, 1135, 1174, 1199, 1207, 1220, 1266, 1285, 1326, 1346, 1386, 1391, 1399, 1456, 1469, 1477, 1486, 1539, 1585, 1652, 1656, 1772, 3043, 3113, 3132, 3149, 3166, 3189, 3192, 3234, 3235, 3242, 3255
Zero-point energy: 130.0 kcal/mol
Entropy at 298.15 K (vibrations below 60 cm^-1 counted as 60): 506.3 J/(mol K)
Rotational constants (GHz): 2.128, 0.197, 0.186

CN1C[C@H](Cl)[C@]2(C#N)CCOC[C@]2(C(=O)O)C1, C11H15ClN2O3:

32
C11H15ClN2O3
C 0.7641 -3.0998 0.6260
N 0.0558 -1.8270 0.6008
C -0.8544 -1.7615 -0.5374
C -1.6738 -0.4827 -0.4722
Cl -2.7921 -0.4586 -1.8605
C -0.7897 0.7802 -0.4347
C -1.6514 1.9478 -0.1861
N -2.3275 2.8741 -0.0392
C -0.0585 1.0236 -1.7724
C 0.9779 2.1244 -1.6462
O 1.9113 1.8189 -0.6270
C 1.2664 1.7881 0.6272
C 0.2593 0.6323 0.7232
C -0.4137 0.7383 2.1083
O -0.4751 1.7812 2.6995
O -0.9165 -0.3896 2.6180
C 0.9943 -0.7031 0.5725
H 1.3843 -3.2350 -0.2684
H 0.0444 -3.9136 0.6795
H 1.4039 -3.1404 1.5047
H -1.5341 -2.6108 -0.4924
H -0.3125 -1.8191 -1.4906
H -2.3058 -0.4979 0.4132
H -0.7943 1.2851 -2.5311
H 0.4345 0.1069 -2.0927
H 1.5426 2.2208 -2.5699
H 0.4939 3.0836 -1.4304
H 2.0398 1.6609 1.3826
H 0.7484 2.7294 0.8230
H -0.6971 -1.1389 2.0066
H 1.5934 -0.7004 -0.3454
H 1.6824 -0.8174 1.4117

Frequencies (harmonic, cm-1): 64, 98, 117, 123, 137, 163, 183, 186, 192, 246, 251, 281, 303, 346, 354, 361, 376, 404, 426, 436, 454, 518, 542, 566, 599, 619, 659, 703, 777, 793, 841, 871, 911, 939, 948, 986, 998, 1002, 1025, 1056, 1079, 1082, 1101, 1128, 1145, 1158, 1166, 1182, 1213, 1226, 1234, 1261, 1272, 1279, 1302, 1308, 1334, 1342, 1371, 1373, 1386, 1391, 1416, 1425, 1464, 1483, 1498, 1501, 1503, 1508, 1515, 1516, 1526, 1821, 2289, 2987, 2989, 3008, 3010, 3049, 3074, 3079, 3096, 3100, 3111, 3117, 3121, 3128, 3140, 3190
Zero-point energy: 164.2 kcal/mol
Entropy at 298.15 K (vibrations below 60 cm^-1 counted as 60): 508.0 J/(mol K)
Rotational constants (GHz): 0.485, 0.470, 0.381